# Conformers (computed, gas phase, atoms numbered as in the SMILES, hydrogens last, ±0.1 kcal/mol)

## CC(C)(C)C[C@@H](CN)c1ccc([N+](=O)[O-])cc1

{"conformer": "1", "shape": "C1-C2-C5-C6 70°; C2-C5-C6-C7 168°; C5-C6-C7-N8 -174°; C6-C7-N8-H32 -68°; C5-C6-C9-C10 127°", "energy_above_the_lowest_kcal_per_mol": 0.00}
{"conformer": "2", "shape": "C1-C2-C5-C6 -56°; C2-C5-C6-C7 103°; C5-C6-C7-N8 -171°; C6-C7-N8-H32 -66°; C5-C6-C9-C10 -51°", "energy_above_the_lowest_kcal_per_mol": 0.69}
{"conformer": "3", "shape": "C1-C2-C5-C6 -171°; C2-C5-C6-C7 166°; C5-C6-C7-N8 -65°; C6-C7-N8-H32 -73°; C5-C6-C9-C10 127°", "energy_above_the_lowest_kcal_per_mol": 0.81}
{"conformer": "4", "shape": "C1-C2-C5-C6 62°; C2-C5-C6-C7 160°; C5-C6-C7-N8 -67°; C6-C7-N8-H32 62°; C5-C6-C9-C10 -52°", "energy_above_the_lowest_kcal_per_mol": 1.19}
{"conformer": "5", "shape": "C1-C2-C5-C6 -170°; C2-C5-C6-C7 168°; C5-C6-C7-N8 -176°; C6-C7-N8-H32 -173°; C5-C6-C9-C10 124°", "energy_above_the_lowest_kcal_per_mol": 1.29}

## CC(C)[C@@H](CN)CCC#N

{"conformer": "1", "shape": "C1-C2-C4-C5 174°; C2-C4-C5-N6 68°; C4-C5-N6-H21 -66°; C2-C4-C7-C8 -173°; C4-C7-C8-C9 -55°", "energy_above_the_lowest_kcal_per_mol": 0.00}
{"conformer": "2", "shape": "C1-C2-C4-C5 54°; C2-C4-C5-N6 55°; C4-C5-N6-H21 -66°; C2-C4-C7-C8 -67°; C4-C7-C8-C9 72°", "energy_above_the_lowest_kcal_per_mol": 1.55}
{"conformer": "3", "shape": "C1-C2-C4-C5 -57°; C2-C4-C5-N6 -52°; C4-C5-N6-H21 178°; C2-C4-C7-C8 103°; C4-C7-C8-C9 62°", "energy_above_the_lowest_kcal_per_mol": 2.01}
{"conformer": "4", "shape": "C1-C2-C4-C5 -64°; C2-C4-C5-N6 -54°; C4-C5-N6-H21 62°; C2-C4-C7-C8 168°; C4-C7-C8-C9 -173°", "energy_above_the_lowest_kcal_per_mol": 2.19}
{"conformer": "5", "shape": "C1-C2-C4-C5 53°; C2-C4-C5-N6 62°; C4-C5-N6-H21 58°; C2-C4-C7-C8 -179°; C4-C7-C8-C9 -172°", "energy_above_the_lowest_kcal_per_mol": 2.24}

## CC(C)[C@@H](CN)CCN

{"conformer": "1", "shape": "C1-C2-C4-C5 76°; C2-C4-C5-N6 -165°; C4-C5-N6-H20 69°; C2-C4-C7-C8 77°; C4-C7-C8-N9 -180°", "energy_above_the_lowest_kcal_per_mol": 0.00}
{"conformer": "2", "shape": "C1-C2-C4-C5 51°; C2-C4-C5-N6 63°; C4-C5-N6-H20 175°; C2-C4-C7-C8 -177°; C4-C7-C8-N9 -60°", "energy_above_the_lowest_kcal_per_mol": 0.08}
{"conformer": "3", "shape": "C1-C2-C4-C5 -49°; C2-C4-C5-N6 -164°; C4-C5-N6-H20 69°; C2-C4-C7-C8 76°; C4-C7-C8-N9 68°", "energy_above_the_lowest_kcal_per_mol": 0.15}
{"conformer": "4", "shape": "C1-C2-C4-C5 -64°; C2-C4-C5-N6 -171°; C4-C5-N6-H20 168°; C2-C4-C7-C8 51°; C4-C7-C8-N9 54°", "energy_above_the_lowest_kcal_per_mol": 0.35}
{"conformer": "5", "shape": "C1-C2-C4-C5 -58°; C2-C4-C5-N6 -55°; C4-C5-N6-H20 -56°; C2-C4-C7-C8 104°; C4-C7-C8-N9 63°", "energy_above_the_lowest_kcal_per_mol": 0.82}